**Reaction energies (calculated, isolated molecules, 298.15 K, machine-learned potential, ±0.6 kcal/mol)**

reaction                                                                               type                                                 heat of reaction (kcal/mol)
NCCSCc1ccccc1 + ClCl (chlorine) → NCCSCc1ccc(Cl)cc1 + Cl (hydrogen chloride)           chlorination of the aromatic ring                    -29.3
NCCSCc1ccccc1 + ClCl (chlorine) → NCCSCc1ccccc1Cl + Cl (hydrogen chloride)             chlorination of the aromatic ring                    -29.2
NCCSCc1ccccc1 + C (methane) → CCSCc1ccccc1 + CN (methylamine)                          exchange of groups with methane                      5.5
NCCSCc1ccccc1 + C (methane) → CCN (ethylamine) + CSCc1ccccc1                           exchange of groups with methane                      4.5
NCCSCc1ccccc1 + O[N+](=O)[O-] (nitric acid) → NCCSCc1cccc([N+](=O)[O-])c1 + O (water)  nitration of the aromatic ring with nitric acid      -30.4
NCCSCc1ccccc1 + ClCl (chlorine) → NCCSC(Cl)c1ccccc1 + Cl (hydrogen chloride)           chlorination of a saturated carbon                   -27.8
NCCSCc1ccccc1 + ClCl (chlorine) → NC(Cl)CSCc1ccccc1 + Cl (hydrogen chloride)           chlorination of a saturated carbon                   -35.7
NCCSCc1ccccc1 + OO (hydrogen peroxide) → NCCS(=O)Cc1ccccc1 + O (water)                 oxidation of the sulfur atom with hydrogen peroxide  -51.7
NCSCC(F)(F)F + ClCl (chlorine) → NC(Cl)SCC(F)(F)F + Cl (hydrogen chloride)             chlorination of a saturated carbon                   -31.6
NCSCC(F)(F)F + OO (hydrogen peroxide) → NCS(=O)CC(F)(F)F + O (water)                   oxidation of the sulfur atom with hydrogen peroxide  -48.7
NCSCC(F)(F)F + ClCl (chlorine) → NCSC(Cl)C(F)(F)F + Cl (hydrogen chloride)             chlorination of a saturated carbon                   -23.3
NCSCC(F)(F)F + C (methane) → CCSCN + FC(F)F (fluoroform)                               exchange of groups with methane                      7.7
NCSCC(F)(F)F + C (methane) → CC(F)(F)F + CSCN                                          exchange of groups with methane                      -0.1
NCSCC(N)=O + OO (hydrogen peroxide) → NCS(=O)CC(N)=O + O (water)                       oxidation of the sulfur atom with hydrogen peroxide  -54.3
NCSCC(N)=O + O (water) → N (ammonia) + NCSCC(=O)O                                      hydrolysis of the C(=O)-N bond                       2.3
NCSCC(N)=O + ClCl (chlorine) → NC(=O)CSC(N)Cl + Cl (hydrogen chloride)                 chlorination of a saturated carbon                   -30.2
NCSCC(N)=O + ClCl (chlorine) → NCSC(Cl)C(N)=O + Cl (hydrogen chloride)                 chlorination of a saturated carbon                   -26.5
NCSCC(N)=O + C (methane) → CC(N)=O (acetamide) + CSCN                                  exchange of groups with methane                      4.0
NCSCC(N)=O + C (methane) → CCSCN + NC=O (formamide)                                    exchange of groups with methane                      9.4
NCSCC=O + C (methane) → C=O (formaldehyde) + CCSCN                                     exchange of groups with methane                      11.6
NCSCC=O + ClCl (chlorine) → NC(Cl)SCC=O + Cl (hydrogen chloride)                       chlorination of a saturated carbon                   -30.3
NCSCC=O + C#N (hydrogen cyanide) → N#CC(O)CSCN                                         addition of hydrogen cyanide to the carbonyl group   -16.2
NCSCC=O + CO (methanol) → COC(O)CSCN                                                   addition of methanol to the carbonyl group           -13.2
NCSCC=O + [H][H] (hydrogen) → NCSCCO                                                   hydrogenation of the C=O bond                        -19.2
NCSCC=O + NO (hydroxylamine) → NCSCC=NO + O (water)                                    oxime formation                                      -13.4
NCSCC=O + OO (hydrogen peroxide) → NCS(=O)CC=O + O (water)                             oxidation of the sulfur atom with hydrogen peroxide  -49.0
NCSCC=O + CN (methylamine) → CN=CCSCN + O (water)                                      imine formation with methylamine                     -4.9